## Computed geometry (gas phase, Å, at the energy minimum)

41
C14H21N3O3
C -0.981 0.311 -2.512
H 0.449 -1.114 1.178
C -0.128 0.327 4.055
C 2.030 -1.864 -2.061
H -0.006 -0.116 5.041
C 3.150 -0.376 -1.022
H -3.064 -0.752 1.458
C -1.706 1.294 2.384
C -0.465 -0.641 -3.591
H -1.005 -0.459 -4.523
H 1.294 -1.217 -4.700
H -1.115 2.194 2.204
H 1.228 0.492 -4.295
H -0.957 -1.175 -0.933
C 2.600 0.249 -2.109
N -2.084 -1.009 1.448
H 0.412 -0.086 -0.895
H -2.064 0.396 -2.606
H 1.562 -2.786 -2.361
C -1.253 0.202 1.413
H -2.741 1.553 2.165
H 2.170 0.603 2.124
H -0.590 1.318 -2.678
C -1.355 0.693 -0.043
O 1.117 1.757 0.844
H -2.245 0.030 4.056
H 3.788 0.050 -0.268
O 0.215 -0.705 3.129
C -0.659 -0.136 -1.094
H -1.894 -1.525 2.298
C 1.018 -0.509 -3.920
N 2.786 -1.701 -0.996
C 0.163 -0.251 1.787
N 1.888 -0.717 -2.774
H 2.637 1.265 -2.456
H -0.681 -1.673 -3.305
C -1.539 0.830 3.827
C 1.236 0.800 1.569
O -2.052 1.644 -0.317
H -1.746 1.650 4.516
H 0.586 1.155 3.963
SMILES: N[C@@]1(C(=O)CCCCn2ccnc2)CCCO[C@@H]1C=O

43
C11H22BN3O5S
C -2.192 -0.232 0.890
H -0.424 1.646 0.229
C -2.987 -2.035 2.509
O 3.443 -0.401 0.810
C 2.138 1.887 -2.811
O 2.715 1.744 1.456
H 3.189 1.685 -2.960
H -1.179 0.097 2.594
H 3.662 1.877 1.544
B 2.433 0.469 1.050
H -3.814 -0.068 2.278
H -4.115 -3.958 3.331
H 0.257 1.837 1.826
H 1.794 2.031 -4.990
S -4.494 -2.676 3.308
O 1.691 -0.827 -2.654
H -2.589 -2.829 1.881
H -2.580 0.405 0.087
C -0.153 1.100 1.138
C 1.627 3.258 -3.133
H 0.831 3.643 -2.513
H 3.064 -1.238 0.482
C -0.720 -0.947 -0.845
N 1.446 -2.050 -0.263
O -2.020 -1.622 3.458
H 1.467 1.723 -0.831
H 0.297 1.704 -3.998
H -4.104 -1.176 0.930
C -3.363 -0.839 1.652
H -1.107 -0.022 -1.286
H 0.765 -0.724 1.645
C 0.759 -0.767 -0.453
H 1.551 -2.492 -1.170
N -1.381 0.587 1.732
C 1.301 2.096 -4.033
H 0.867 -2.646 0.319
H -0.775 -1.728 -1.604
O -1.525 -1.336 0.245
H 2.340 3.991 -3.474
C 0.918 0.029 0.861
H -1.978 -2.280 4.154
N 1.540 1.218 -1.698
C 1.404 -0.132 -1.693
SMILES: N[C@@]1(C(=O)NC2CC2)CO[C@@H](C[C@@H](O)S)NC[C@@H]1B(O)O

43
C11H22BN3O5S
C -2.213 -0.368 3.611
C -1.952 -0.010 5.041
H -0.245 -4.480 0.512
H 1.731 0.563 1.770
H -0.789 -1.813 4.464
N 0.819 -0.801 -2.340
H 2.241 4.878 -3.898
H -2.534 -2.157 4.870
H 1.634 -1.581 0.890
H 2.235 -1.996 -1.393
H -1.315 1.381 0.038
C -1.792 -1.432 4.577
O 0.162 1.297 -1.334
O -1.200 -1.854 1.450
C 0.149 -0.080 0.650
B -0.168 -2.532 0.122
H -0.161 3.652 -4.605
C 0.893 -1.313 0.125
O 0.034 2.758 -4.318
O 0.325 -3.726 0.659
C 1.173 2.791 -3.487
C -0.832 -0.679 1.637
H 2.455 1.343 -2.579
H -1.328 -0.103 -0.944
C 0.457 0.563 -2.544
H 1.292 1.582 0.577
S 2.591 3.640 -4.264
H -1.617 -3.344 -0.992
C -0.690 0.623 -0.438
N 0.932 0.969 1.299
N -1.262 0.075 2.640
H -2.803 0.241 5.655
C 1.568 1.355 -3.212
H 0.006 -1.400 -2.322
C 1.660 -1.093 -1.183
H -3.237 -0.382 3.266
H 1.812 0.862 -4.154
H 2.386 -0.283 -1.072
H -0.837 0.990 2.691
H 0.957 3.310 -2.554
H -0.433 0.577 -3.177
O -1.053 -2.571 -0.984
H -1.052 0.548 5.251
SMILES: N[C@@]1(C(=O)NC2CC2)CO[C@@H](C[C@H](O)S)NC[C@@H]1B(O)O

38
C11H16ClN5O4S
C -1.047 2.926 -0.891
S 0.032 -0.499 3.164
H -2.973 3.509 -1.104
H -3.265 1.109 -0.558
N -2.119 3.562 -1.644
H -1.643 3.168 -3.641
H 3.654 -2.948 -0.441
O 1.045 0.974 -1.366
H 0.143 -2.164 4.653
H 1.607 -0.687 -1.938
O 2.730 -2.239 -2.405
H -0.995 -0.467 0.507
C -1.737 1.313 -2.509
C 1.903 -1.747 -0.280
H -3.289 2.742 -3.195
N -0.560 -1.680 4.112
O -1.109 0.005 2.466
H -1.044 3.247 0.150
C 3.114 -2.624 1.607
C 2.960 -2.484 0.240
H 2.287 -2.905 -2.934
H -1.209 -2.286 3.634
C -2.257 2.737 -2.851
N -0.096 -0.407 0.047
C 2.215 -2.027 2.473
O 0.825 0.351 3.977
C -1.291 1.407 -1.040
C 0.985 -1.126 0.591
Cl 2.526 -2.242 4.167
H -2.305 1.306 0.757
H -0.890 1.052 -3.138
N 1.663 -1.668 -1.662
H -2.495 0.538 -2.621
H -0.088 3.177 -1.343
C 1.135 -1.277 1.986
N -2.354 0.906 -0.173
C 0.006 0.640 -0.808
H 3.937 -3.193 2.013
SMILES: N[C@@]1(C(=O)Nc2c(NO)ccc(Cl)c2S(N)(=O)=O)CCNC1

26
C10H9FN2O4
C -0.309 0.790 0.168
O -2.438 2.271 -3.041
H 2.166 -2.081 0.051
C 0.017 1.313 1.534
C -0.502 -0.657 -2.116
H -0.575 -1.225 -3.032
H 1.252 0.310 3.057
C -1.036 1.345 -0.869
O -1.059 -1.455 2.328
C 1.192 0.430 1.978
H 2.103 0.913 1.621
H -0.832 1.241 2.210
O 0.636 -2.889 2.550
O -1.975 0.449 -4.262
C -1.131 0.590 -2.038
N 2.241 -1.634 0.960
H -2.897 2.486 -3.863
C -1.874 1.063 -3.231
H 3.033 -1.008 0.926
N 0.198 -1.194 -1.114
C 1.007 -0.905 1.224
H 1.548 -2.876 2.196
F 0.401 2.646 1.491
C 0.070 -1.784 2.080
H -1.498 2.319 -0.796
C 0.264 -0.458 -0.011
SMILES: N[C@@]1(C(=O)O)C[C@@H](F)c2cc(C(=O)O)cnc21

26
C10H9FN2O4
C 0.762 1.455 -0.802
H 1.436 2.122 1.154
H 0.381 2.845 -2.225
O -2.478 -3.316 1.983
N -0.065 2.010 -1.860
N 0.359 -0.996 -1.089
C -1.289 -0.861 1.209
C -1.760 -3.281 1.017
C -1.087 -2.057 0.519
H 3.859 0.653 -0.604
O 2.952 0.685 -0.275
H -1.923 -0.841 2.085
H -0.124 -2.999 -1.157
H 0.482 3.340 0.278
F -0.528 1.779 2.564
H -0.096 1.354 -2.632
C -0.273 -2.076 -0.616
H -1.564 2.183 0.905
C -0.640 1.679 1.185
C 2.228 1.339 -1.200
C -0.634 0.253 0.724
C 0.586 2.279 0.491
C 0.171 0.120 -0.400
O 2.699 1.799 -2.205
H -1.968 -5.100 0.679
O -1.486 -4.369 0.272
SMILES: N[C@@]1(C(=O)O)C[C@H](F)c2cc(C(=O)O)cnc21